Conformers of COC(=O)/C=C\N(C)Cc1ccc(N)cc1, calculated (gas phase, atoms numbered as in the SMILES, hydrogens last, ±0.004 eV)

| conformer | shape | ΔE (eV) |
| --- | --- | --- |
| 1 | C1-O2-C3-O4 -1°; O2-C3-C5-C6 169°; C5-C6-N7-C8 -16°; C6-N7-C9-C10 -103°; N7-C9-C10-C11 -159° | 0.000 |
| 2 | C1-O2-C3-O4 -1°; O2-C3-C5-C6 170°; C5-C6-N7-C8 -16°; C6-N7-C9-C10 -99°; N7-C9-C10-C11 -167° | 0.001 |
| 3 | C1-O2-C3-O4 1°; O2-C3-C5-C6 -170°; C5-C6-N7-C8 17°; C6-N7-C9-C10 -105°; N7-C9-C10-C11 -144° | 0.029 |
| 4 | C1-O2-C3-O4 1°; O2-C3-C5-C6 -171°; C5-C6-N7-C8 -157°; C6-N7-C9-C10 141°; N7-C9-C10-C11 -65° | 0.062 |
| 5 | C1-O2-C3-O4 1°; O2-C3-C5-C6 163°; C5-C6-N7-C8 176°; C6-N7-C9-C10 -56°; N7-C9-C10-C11 143° | 0.063 |